# Geometry and vibrations (computed, isolated molecules, Å, at the energy minimum)

## COc1c([C@@](C)(F)[N@@]2C[C@]2(C)OC(F)(F)F)ccnc1C(=O)O, C13H14F4N2O4

Vibrational wavenumbers, cm⁻¹: 32, 43, 44, 61, 67, 73, 92, 111, 147, 170, 178, 184, 201, 224, 230, 249, 255, 269, 282, 293, 327, 337, 361, 366, 383, 409, 440, 445, 460, 499, 530, 559, 582, 607, 620, 634, 640, 654, 687, 705, 754, 772, 781, 800, 832, 844, 859, 864, 882, 930, 957, 973, 991, 1022, 1033, 1080, 1102, 1114, 1128, 1133, 1146, 1158, 1169, 1190, 1198, 1213, 1222, 1258, 1266, 1283, 1295, 1301, 1308, 1335, 1404, 1406, 1412, 1440, 1452, 1477, 1488, 1489, 1497, 1505, 1508, 1512, 1516, 1518, 1607, 1633, 1831, 3057, 3060, 3068, 3126, 3140, 3142, 3149, 3178, 3184, 3184, 3192, 3229, 3229, 3580
Zero-point energy: 717 kJ/mol
Entropy at 298.15 K (vibrations below 60 cm^-1 counted as 60): 634.6 J/(mol K)
Rotational constants (GHz): 0.359, 0.229, 0.190

37
COc1c([C@@](C)(F)[N@@]2C[C@]2(C)OC(F)(F)F)ccnc1C(=O)O
C -1.079 -0.632 -1.201
C 0.740 -1.335 0.426
H -1.300 -2.563 -2.081
N -0.470 0.628 -1.505
F 1.880 3.377 0.353
H -1.751 -1.706 3.301
H 0.270 -1.790 -2.397
C 0.651 2.898 0.431
H 2.259 0.607 -1.138
O 0.155 2.804 -0.813
C -2.110 2.132 -0.129
H -2.576 -1.043 1.047
H -2.338 3.195 -0.113
C -0.797 -1.625 -2.306
C -1.068 -1.598 2.470
N 0.211 -1.851 2.714
H -2.090 1.339 -2.790
H -2.968 1.584 -0.498
F -2.487 -0.524 -1.153
C -1.525 -1.225 1.212
C 2.614 -0.232 -0.541
F -0.060 3.725 1.204
H 2.799 0.087 0.481
H -1.192 -1.226 -3.239
C -0.619 -1.080 0.174
C 1.100 -1.740 1.719
O 2.592 -2.510 3.395
H -1.900 1.808 0.889
F 0.694 1.721 1.065
C -0.930 1.907 -1.032
C -1.081 1.552 -2.460
H 1.695 -2.417 3.765
O 3.441 -2.172 1.368
O 1.620 -1.266 -0.591
C 2.499 -2.150 2.112
H 3.525 -0.651 -0.950
H -0.404 1.974 -3.187

## C1C[C@@H]2NCOC[C@@]23OCC[C@@H]3SN1, C9H16N2O2S

Vibrational wavenumbers, cm⁻¹: 84, 129, 141, 169, 178, 235, 248, 268, 280, 307, 337, 376, 405, 453, 499, 514, 545, 623, 634, 670, 701, 741, 791, 817, 840, 863, 881, 907, 926, 938, 966, 988, 1021, 1044, 1066, 1072, 1082, 1115, 1118, 1132, 1163, 1174, 1190, 1199, 1219, 1242, 1262, 1268, 1281, 1294, 1304, 1322, 1345, 1360, 1372, 1382, 1385, 1396, 1407, 1420, 1445, 1480, 1487, 1501, 1504, 1512, 1525, 1539, 3032, 3034, 3040, 3043, 3046, 3052, 3054, 3059, 3081, 3090, 3095, 3110, 3120, 3130, 3519, 3522
Zero-point energy: 683 kJ/mol
Entropy at 298.15 K (vibrations below 60 cm^-1 counted as 60): 444.4 J/(mol K)
Rotational constants (GHz): 0.850, 0.676, 0.473

30
C1C[C@@H]2NCOC[C@@]23OCC[C@@H]3SN1
N -2.727 -0.236 -1.055
C 0.240 1.294 -0.167
S -2.018 -1.535 -0.250
C 1.068 -1.020 -0.607
H 1.103 -1.013 3.378
H 1.162 -2.044 -0.246
C -0.928 -0.759 0.962
O 2.378 -0.568 -0.878
H -1.161 0.241 -2.319
C -1.136 1.706 -0.689
H 3.207 1.089 -1.702
C -1.860 0.767 -1.667
C 0.358 -0.130 0.416
C 2.474 0.863 -0.931
O 1.152 -0.028 1.601
H 1.784 -1.952 2.040
H 2.828 1.221 0.037
H 0.469 -1.061 -1.521
H 0.885 1.232 -2.122
C 0.998 -1.249 2.322
H -0.987 2.670 -1.180
H 0.491 1.966 0.658
H -0.329 -2.779 1.502
H -1.492 0.011 1.491
H -3.439 0.197 -0.483
H -1.052 -1.876 2.827
H -1.805 1.893 0.153
N 1.237 1.523 -1.218
C -0.398 -1.793 1.963
H -2.500 1.369 -2.314

## C1C[C@@H]2NCOC[C@@]23OCC[C@H]3SN1, C9H16N2O2S

Vibrational wavenumbers, cm⁻¹: 70, 120, 174, 177, 214, 227, 263, 276, 293, 336, 396, 411, 428, 438, 473, 539, 553, 595, 640, 657, 663, 730, 807, 834, 854, 860, 902, 942, 953, 959, 965, 986, 1000, 1045, 1064, 1095, 1101, 1107, 1118, 1125, 1164, 1184, 1193, 1218, 1230, 1252, 1258, 1273, 1280, 1291, 1309, 1330, 1338, 1360, 1372, 1376, 1383, 1393, 1396, 1414, 1453, 1486, 1493, 1500, 1504, 1512, 1524, 1534, 2992, 3007, 3018, 3021, 3038, 3055, 3060, 3062, 3080, 3096, 3102, 3114, 3125, 3138, 3503, 3535
Zero-point energy: 684 kJ/mol
Entropy at 298.15 K (vibrations below 60 cm^-1 counted as 60): 439.5 J/(mol K)
Rotational constants (GHz): 0.876, 0.659, 0.539

30
C1C[C@@H]2NCOC[C@@]23OCC[C@H]3SN1
N 1.574 1.568 0.712
O 1.876 -0.402 2.040
S 1.162 -0.381 -1.965
H -1.188 -1.813 -1.789
H 0.596 2.426 -1.287
H -0.929 2.809 -0.533
C 0.498 -0.686 1.956
H -0.455 -3.154 -0.911
H 1.549 1.490 2.769
C -1.036 1.193 -1.889
H 3.135 1.175 2.010
N -0.137 0.378 -2.718
H -1.807 0.584 -1.416
C -1.729 -1.836 0.293
C 0.445 -1.194 -0.512
H -1.552 -2.499 1.145
H 1.292 -1.758 -0.117
C -0.286 1.979 -0.827
H 2.120 1.233 -0.074
O -1.501 -0.480 0.660
H 0.382 -1.760 2.101
C -0.745 -2.108 -0.838
C 2.065 1.008 1.932
H -0.653 -0.270 -3.296
C -0.091 -0.255 0.602
H -1.529 1.898 -2.560
C 0.164 1.256 0.465
H -0.395 1.690 1.301
H -2.772 -1.924 -0.002
H -0.054 -0.165 2.748

## CC(=O)N[C@@](N)(C#N)CC(=O)O, C6H9N3O3

Vibrational wavenumbers, cm⁻¹: 33, 34, 73, 87, 93, 117, 187, 207, 243, 300, 331, 375, 392, 435, 460, 545, 565, 578, 599, 633, 671, 681, 742, 781, 912, 916, 952, 995, 1026, 1062, 1073, 1105, 1163, 1224, 1261, 1299, 1330, 1361, 1408, 1434, 1473, 1479, 1496, 1555, 1647, 1757, 1800, 2270, 3060, 3081, 3141, 3148, 3163, 3484, 3564, 3576, 3756
Zero-point energy: 425 kJ/mol
Entropy at 298.15 K (vibrations below 60 cm^-1 counted as 60): 471.1 J/(mol K)
Rotational constants (GHz): 1.413, 0.672, 0.581

21
CC(=O)N[C@@](N)(C#N)CC(=O)O
H -2.160 2.615 -1.105
C 1.187 -1.377 0.067
N 0.049 0.760 -0.176
H 0.051 0.499 -1.151
C -1.099 2.769 -0.909
C 0.302 -0.325 0.747
N 1.027 0.167 1.899
O 0.654 -3.290 -1.215
H 0.470 0.896 2.332
O -0.995 2.046 1.369
H 1.400 -2.173 0.775
C -0.992 -0.979 1.120
C -0.691 1.846 0.207
H 0.267 -3.575 -2.054
H 1.146 -0.580 2.572
N -1.959 -1.551 1.400
H 2.120 -0.877 -0.192
H -0.962 3.794 -0.579
C 0.592 -1.956 -1.190
H -0.539 2.594 -1.824
O 0.130 -1.302 -2.094

## C[C@@H](Cl)CN, C3H8ClN

Vibrational wavenumbers, cm⁻¹: 138, 221, 240, 285, 318, 403, 486, 639, 855, 881, 930, 1014, 1096, 1123, 1152, 1196, 1302, 1329, 1398, 1402, 1417, 1483, 1495, 1505, 1669, 3036, 3043, 3075, 3093, 3120, 3141, 3501, 3587
Zero-point energy: 297 kJ/mol
Entropy at 298.15 K (vibrations below 60 cm^-1 counted as 60): 328.8 J/(mol K)
Rotational constants (GHz): 4.673, 3.240, 2.063

13
C[C@@H](Cl)CN
H 0.604 -0.660 -1.330
H -1.371 0.915 -1.431
H 1.476 0.554 -0.408
H -0.264 0.421 1.377
N 1.583 -1.370 0.356
H -2.064 1.542 0.068
H -0.475 2.102 -0.472
H 1.001 -2.190 0.468
H 1.850 -1.073 1.285
C -0.458 0.126 0.346
C 0.835 -0.327 -0.317
C -1.140 1.239 -0.418
Cl -1.577 -1.279 0.476

## O=C(CS[C@@H]1CN[C@@H]2[C@H]1N[C@]2(F)[C@H](O)CCO)[C@H]1CN1, C12H20FN3O3S

Vibrational wavenumbers, cm⁻¹: 18, 30, 45, 63, 65, 78, 93, 126, 144, 148, 174, 180, 208, 219, 236, 260, 285, 307, 313, 327, 350, 359, 366, 416, 456, 475, 492, 524, 537, 554, 605, 669, 689, 707, 764, 787, 791, 821, 828, 841, 862, 865, 881, 904, 916, 937, 938, 966, 973, 979, 995, 1012, 1036, 1063, 1073, 1079, 1091, 1112, 1124, 1126, 1140, 1142, 1180, 1182, 1184, 1193, 1210, 1222, 1227, 1245, 1253, 1262, 1283, 1291, 1304, 1322, 1323, 1342, 1354, 1370, 1376, 1384, 1395, 1402, 1412, 1423, 1449, 1464, 1487, 1493, 1505, 1512, 1519, 1762, 2993, 3014, 3036, 3042, 3064, 3076, 3079, 3086, 3095, 3116, 3130, 3134, 3140, 3180, 3233, 3476, 3528, 3612, 3793, 3816
Zero-point energy: 871 kJ/mol
Entropy at 298.15 K (vibrations below 60 cm^-1 counted as 60): 615.7 J/(mol K)
Rotational constants (GHz): 0.548, 0.152, 0.131

40
O=C(CS[C@@H]1CN[C@@H]2[C@H]1N[C@]2(F)[C@H](O)CCO)[C@H]1CN1
C -0.982 1.324 1.634
H -2.584 -1.358 -0.487
H 5.224 -1.136 1.602
C 0.258 -0.299 0.406
H -0.519 -1.041 0.223
N -2.367 0.917 1.340
H -2.720 -0.006 1.530
O 3.183 0.823 -0.042
O -4.380 0.579 -0.852
H 2.539 -1.030 2.356
C 3.558 0.107 0.862
H -3.345 -0.764 -3.367
H -0.935 2.098 2.399
C -2.982 0.658 -1.133
S 1.503 1.143 2.488
O -4.557 -1.875 -2.100
C 2.860 0.004 2.205
F -3.037 2.665 -0.016
H 3.603 0.202 2.980
H 1.214 -0.785 0.234
H -2.740 -2.328 -2.825
H -0.591 2.795 -0.092
H -1.443 -0.689 -1.673
H -2.821 1.255 -2.037
H 5.292 -2.542 -0.505
C 0.069 0.240 1.827
C -2.493 -0.750 -1.390
H -4.677 1.466 -0.627
H 3.950 -1.496 -1.205
H 0.996 1.293 -0.585
H -0.237 -0.530 2.536
C 4.761 -0.756 0.702
C -0.829 1.761 0.138
N 0.096 0.837 -0.499
N 5.674 -0.430 -0.395
C 4.800 -1.582 -0.542
H -4.988 -1.115 -1.697
C -2.333 1.429 0.008
C -3.276 -1.436 -2.504
H 5.258 0.351 -0.896